Enthalpies of isomers (calculated, gas phase, 298.15 K, ±0.3 kcal/mol)

**C5H11OP**

| isomer | ΔH relative to the lowest isomer listed (kcal/mol) |
| --- | --- |
| CC(C)[P@H]CC=O | 0.0 |
| CO/C=C/P(C)C | 11.7 |

**C9H17NO**

| isomer | ΔH relative to the lowest isomer listed (kcal/mol) |
| --- | --- |
| CC[C@H]1CC[C@H]2CNCO[C@@H]12 | 0.0 |
| CC[C@H]1CC[C@H]2CNCO[C@H]12 | 2.0 |
| CC[C@H]1CC[C@@H]2CNCO[C@@H]12 | 3.4 |
| CC[C@H]1CC[C@@H]2CNCO[C@H]12 | 3.4 |

**C15H24N4O2S**

| isomer | ΔH relative to the lowest isomer listed (kcal/mol) |
| --- | --- |
| CCN1CC[C@H]2[C@@H](NS(=O)(=O)c3ccncn3)CCCC[C@H]21 | 0.0 |
| CCN1CC[C@H]2[C@H](NS(=O)(=O)c3ccncn3)CCCC[C@@H]21 | 3.7 |
| CCN1CC[C@@H]2[C@H](NS(=O)(=O)c3ccncn3)CCCC[C@H]21 | 4.1 |
| CCN1CC[C@H]2[C@H](NS(=O)(=O)c3ccncn3)CCCC[C@H]21 | 5.4 |

**C9H16O2S**

| isomer | ΔH relative to the lowest isomer listed (kcal/mol) |
| --- | --- |
| C[S@](=O)[C@H]1CCC=C[C@@H]1CCO | 0.0 |
| C[S@](=O)[C@@H]1CCC=C[C@@H]1CCO | 0.3 |
| C[S@](=O)[C@@H]1CCC=C[C@H]1CCO | 0.6 |
| C[S@](=O)[C@H]1CCC=C[C@H]1CCO | 2.9 |

**C6H13NO2**

| isomer | ΔH relative to the lowest isomer listed (kcal/mol) |
| --- | --- |
| CC/N=C(\CCO)OC | 0.0 |
| CC/N=C(/CCO)OC | 1.2 |

**C8H8**

| isomer | ΔH relative to the lowest isomer listed (kcal/mol) |
| --- | --- |
| C#CC/C=C/C#CC | 0.0 |
| C=CC#CCC#CC | 1.7 |